## Computed enthalpies of isomers of C14H18O4 (isolated molecules, 298.15 K, ±3 kJ/mol)

| isomer | relative enthalpy (kJ/mol) |
| --- | --- |
| Cc1ccc(CC(=O)O[C@H](C)CCC(=O)O)cc1 | 0.0 |
| CC(=O)OC[C@H](C)OC(=O)CCc1ccccc1 | 40.1 |
| COC(=O)CC(=O)O[C@H](C)CCc1ccccc1 | 70.7 |
| COc1ccc(CC(=O)OC(=O)CC(C)C)cc1 | 101.4 |
| COc1ccc(CC(=O)C[C@H](O)CC(C)=O)cc1 | 160.5 |
| COc1ccc(COC(=O)OCC2CCC2)cc1 | 220.0 |